**Enthalpies of homolysis, calculated (gas phase, 298.15 K, some bonds left out, ±0.5 kcal/mol)**

**CC(=O)c1ccc(C2CC2)cn1**

bond: radicals formed | enthalpy of homolysis (kcal/mol)
C-C: methyl radical ([CH3]) + O=[C]c1ccc(C2CC2)cn1 | 88.4
C-C: acetyl radical (C[C]=O) + [c]1ccc(C2CC2)cn1 | 94.9
C-C: CC(=O)c1cc[c]cn1 + [CH]1CC1 | 114.2
C-H: [CH2]C(=O)c1ccc(C2CC2)cn1 + hydrogen atom ([H]) | 95.7
C-H: CC(=O)c1[c]cc(C2CC2)cn1 + hydrogen atom ([H]) | 114.7
C-H: CC(=O)c1c[c]c(C2CC2)cn1 + hydrogen atom ([H]) | 111.5
C-H: CC(=O)c1ccc([C]2CC2)cn1 + hydrogen atom ([H]) | 97.1
C-H: CC(=O)c1ccc(C2[CH]C2)cn1 + hydrogen atom ([H]) | 108.5
C-H: CC(=O)c1ccc(C2CC2)[c]n1 + hydrogen atom ([H]) | 106.5

**CC(=O)NC(Br)CCC=O**

C-C: methyl radical ([CH3]) + O=[C]NC(Br)CCC=O | 90.0
C-N: acetyl radical (C[C]=O) + [NH]C(Br)CCC=O | 96.8
C-N: CC([NH])=O + O=CCC[CH]Br | 97.2
C-Br: CC(=O)N[CH]CCC=O + bromine atom ([Br]) | 64.6
C-C: CC(=O)N[CH]Br + [CH2]CC=O | 88.8
C-C: [CH2]CC(Br)NC(C)=O + formyl radical ([CH]=O) | 85.1
C-H: [CH2]C(=O)NC(Br)CCC=O + hydrogen atom ([H]) | 98.1
N-H: CC(=O)[N]C(Br)CCC=O + hydrogen atom ([H]) | 108.4
C-H: CC(=O)N[C](Br)CCC=O + hydrogen atom ([H]) | 96.8
C-H: CC(=O)NC(Br)[CH]CC=O + hydrogen atom ([H]) | 98.8
C-H: CC(=O)NC(Br)C[CH]C=O + hydrogen atom ([H]) | 91.1
C-H: CC(=O)NC(Br)CC[C]=O + hydrogen atom ([H]) | 90.5

**C#Cc1ccc(O)cc1**

C-C: [C]#C + Oc1cc[c]cc1 | 140.9
C-O: C#Cc1cc[c]cc1 + hydroxyl radical ([OH]) | 111.9
C-H: [C]#Cc1ccc(O)cc1 + hydrogen atom ([H]) | 128.9
C-H: C#Cc1[c]cc(O)cc1 + hydrogen atom ([H]) | 114.0
C-H: C#Cc1c[c]c(O)cc1 + hydrogen atom ([H]) | 113.5
O-H: C#Cc1ccc([O])cc1 + hydrogen atom ([H]) | 86.1